Computed reaction energies (isolated molecules, 298.15 K, ±0.03 eV):

reaction	type	ΔH (eV)	ΔG (eV)
C=CCC(=NO)c1ccc(C(F)(F)F)cc1 + hydrogen chloride (Cl) → ON=C(CCCCl)c1ccc(C(F)(F)F)cc1	addition of hydrogen chloride to the C=C bond	-0.679	-0.196
C=CCC(=NO)c1ccc(C(F)(F)F)cc1 + hydrogen ([H][H]) → CCCC(=NO)c1ccc(C(F)(F)F)cc1	hydrogenation of the C=C bond	-1.325	-0.947
C=CCC(=NO)c1ccc(C(F)(F)F)cc1 + nitric acid (O[N+](=O)[O-]) → C=CCC(=NO)c1ccc(C(F)(F)F)c([N+](=O)[O-])c1 + water (O)	nitration of the aromatic ring with nitric acid	-0.963	-0.880
C=CCC(=NO)c1ccc(C(F)(F)F)cc1 + methane (C) → 1-butene (C=CCC) + ON=Cc1ccc(C(F)(F)F)cc1	exchange of groups with methane	0.261	0.136
C=CCC(C#N)=NO + 1,3-butadiene (C=CC=C) → N#CC(CC1CC=CCC1)=NO	Diels-Alder reaction with 1,3-butadiene	-1.775	-1.109
C=CCC(C#N)=NO + chlorine (ClCl) → C=CC(Cl)C(C#N)=NO + hydrogen chloride (Cl)	chlorination of a saturated carbon	-1.149	-1.115
C=CCC(C#N)=NO + hydrogen bromide (Br) → N#CC(CCCBr)=NO	addition of hydrogen bromide to the C=C bond	-0.771	-0.277
C=CCC(C#N)=NO + hydrogen ([H][H]) → CCCC(C#N)=NO	hydrogenation of the C=C bond	-1.345	-0.962
C=CCC(C)=NO + water (O) → CC(CCCO)=NO	addition of water to the C=C bond	-0.470	0.078
C=CCC(C)=NO + hydrogen chloride (Cl) → CC(CC(C)Cl)=NO	addition of hydrogen chloride to the C=C bond	-0.777	-0.272
C=CCC(C)=NO + hydrogen chloride (Cl) → CC(CCCCl)=NO	addition of hydrogen chloride to the C=C bond	-0.647	-0.177
C=CCC(C)=NO + chlorine (ClCl) → C=CC(Cl)C(C)=NO + hydrogen chloride (Cl)	chlorination of a saturated carbon	-1.238	-1.199
C=CCC(CBr)=NO + hydrogen chloride (Cl) → C=CCC(CCl)=NO + hydrogen bromide (Br)	exchange of bromine for chlorine	0.114	0.110
C=CCC(CBr)=NO + hydrogen chloride (Cl) → ON=C(CBr)CCCCl	addition of hydrogen chloride to the C=C bond	-0.646	-0.165
C=CCC(CBr)=NO + hydrogen chloride (Cl) → CC(Cl)CC(CBr)=NO	addition of hydrogen chloride to the C=C bond	-0.768	-0.281
C=CCC(CBr)=NO + ammonia (N) → C=CCC(CN)=NO + hydrogen bromide (Br)	exchange of bromine for amino	0.202	0.218
C=CCC(CC1CO1)=NO + hydrogen ([H][H]) → CCCC(CC1CO1)=NO	hydrogenation of the C=C bond	-1.310	-0.941
C=CCC(CC1CO1)=NO + 1,3-butadiene (C=CC=C) → ON=C(CC1CC=CCC1)CC1CO1	Diels-Alder reaction with 1,3-butadiene	-1.714	-1.062
C=CCC(CC1CO1)=NO + methane (C) → ethylene (C=C) + CCC(CC1CO1)=NO	exchange of groups with methane	0.225	0.188
C=CCC(CC1CO1)=NO + hydrogen chloride (Cl) → CC(Cl)CC(CC1CO1)=NO	addition of hydrogen chloride to the C=C bond	-0.780	-0.306
C=CCC(CCC)=NO + hydrogen bromide (Br) → CCCC(CCCBr)=NO	addition of hydrogen bromide to the C=C bond	-0.761	-0.281
C=CCC(CCC)=NO + 1,3-butadiene (C=CC=C) → CCCC(CC1CC=CCC1)=NO	Diels-Alder reaction with 1,3-butadiene	-1.730	-1.096
C=CCC(CCC)=NO + hydrogen ([H][H]) → C=CCC(CCC)NO	hydrogenation of the C=N bond	-0.511	-0.157
C=CCC(CCC)=NO + methane (C) → propene (C=CC) + CCCC(C)=NO	exchange of groups with methane	0.085	-0.036